**Reaction enthalpies from bond strengths (calculated, gas phase, 298.15 K, bond dissociation enthalpies in kJ/mol, from a machine-learned potential, ±2 kJ/mol)**

CS(=O)(=O)c1ccc(-c2ccccc2)s1 + chlorine (ClCl) → O=S(=O)(CCl)c1ccc(-c2ccccc2)s1 + hydrogen chloride (Cl); broken C-H in CS(=O)(=O)c1ccc(-c2ccccc2)s1 434.1, Cl-Cl in chlorine (ClCl) 242.0; formed C-Cl in O=S(=O)(CCl)c1ccc(-c2ccccc2)s1 342.1, H-Cl in hydrogen chloride (Cl) 431.1; ΔH 676.1 - 773.2 = -97.1 kJ/mol

CSc1ccc(C(C)C)s1 + hydrogen chloride (Cl) → CSc1sc(C(C)C)cc1Cl + hydrogen ([H][H]); broken C-H in CSc1ccc(C(C)C)s1 484.5, Cl-H in hydrogen chloride (Cl) 431.1; formed C-Cl in CSc1sc(C(C)C)cc1Cl 414.0, H-H in hydrogen ([H][H]) 435.4; ΔH 915.6 - 849.4 = 66.2 kJ/mol

CSc1ccc(C(F)(F)F)s1 + methane (C) → CC(F)(F)F + 2-methylthiothiophene (CSc1cccs1); broken C-C in CSc1ccc(C(F)(F)F)s1 468.6, C-H in methane (C) 438.0; formed C-C in CC(F)(F)F 430.4, C-H in 2-methylthiothiophene (CSc1cccs1) 487.7; ΔH 906.6 - 918.1 = -11.5 kJ/mol